# Bonds broken and formed (computed, gas phase, 298.15 K, bond dissociation enthalpies in kcal/mol, from a machine-learned potential, ±0.5 kcal/mol)

O=C(CCCO)NO + OO → O=C(CC(O)CO)NO + O: ΔH -65.8 kcal/mol
  broken: C-H in O=C(CCCO)NO 99.2, O-O in OO 50.1
  formed: C-O in O=C(CC(O)CO)NO 96.5, H-O in O 118.6